# Reaction energies, computed (isolated molecules, 298.15 K, machine-learned potential, ±0.8 kcal/mol)

reaction: type; reaction enthalpy (kcal/mol); ΔG (kcal/mol); log10 K
- CC(=O)Nc1nc(S)c(Cl)c(C(C)C)n1 + hydrogen chloride, Cl → CC(=O)Nc1nc(S)cc(C(C)C)n1 + chlorine, ClCl: reverse of the chlorination of the aromatic ring; 26.8; 25.9; -19.0
- CC(=O)Nc1nc(S)cc(C(C)CCl)n1 + hydrogen chloride, Cl → CC(=O)Nc1nc(S)cc(C(C)C)n1 + chlorine, ClCl: reverse of the chlorination of a saturated carbon; 28.6; 27.6; -20.2
- ethane, CC + CCc1cc(S)nc(NC(C)=O)n1 → CC(=O)Nc1nc(S)cc(C(C)C)n1 + methane, C: reverse of the exchange of groups with methane; -4.5; -3.3; 2.4
- acetic acid, CC(=O)O + CC(C)c1cc(S)nc(N)n1 → CC(=O)Nc1nc(S)cc(C(C)C)n1 + water, O: reverse of the hydrolysis of the C(=O)-N bond; 2.4; 4.4; -3.2
- CC(=O)Nc1nc(S)cc(C(C)(C)Cl)n1 + hydrogen chloride, Cl → CC(=O)Nc1nc(S)cc(C(C)C)n1 + chlorine, ClCl: reverse of the chlorination of a saturated carbon; 30.5; 29.2; -21.4
- CC(=O)Nc1nc(S)c([N+](=O)[O-])c(C(C)C)n1 + water, O → CC(=O)Nc1nc(S)cc(C(C)C)n1 + nitric acid, O[N+](=O)[O-]: reverse of the nitration of the aromatic ring with nitric acid; 22.0; 20.1; -14.7